## Tautomeric equilibria (computed, isolated molecules, 298.15 K, ±0.5 kcal/mol)

| tautomer A | tautomer B | ΔH (A to B) (kcal/mol) | ΔG (A to B) (kcal/mol) | B at equilibrium (%) |
| --- | --- | --- | --- | --- |
| C=C(C)CC(=O)CCCO | CC(C)=CC(O)=CCCO | 6.2 | 5.8 | <1 |
| C=C(C)CC(=O)CCCO | CC(C)=CC(=O)CCCO | -3.3 | -3.9 | >99 |
| C=C(C)CC(=O)CCCO | C=C(C)CC(O)=CCCO | 8.8 | 8.7 | <1 |
| C=C(C)CC(=O)CCCO | C=C(C)C=C(O)CCCO | 7.1 | 7.4 | <1 |